## Calculated geometry (gas phase, Å, at the energy minimum)

25
C10H9N3O3
C -0.174 0.493 0.463
C 0.465 -1.579 -1.415
H -5.000 1.244 1.817
H 0.699 -2.361 -2.122
C 1.138 0.174 0.113
N 2.338 0.700 0.524
C -4.634 0.817 0.890
H -3.150 -0.680 -0.406
H -0.426 1.267 1.167
H -5.018 -0.194 0.773
H 4.979 -1.076 -1.175
H -4.997 1.424 0.062
N 2.852 -0.914 -0.939
C 4.745 0.301 0.062
C -1.161 -0.259 -0.155
O 5.548 -0.477 -0.665
C -0.837 -1.281 -1.082
H 2.511 1.442 1.180
C -3.125 0.861 0.909
O -2.506 1.669 1.573
C 3.309 0.013 -0.134
O 5.140 1.156 0.808
H -1.643 -1.840 -1.539
N -2.530 -0.068 0.094
C 1.479 -0.835 -0.804
SMILES: CC(=O)Nc1ccc2nc(C(=O)O)[nH]c2c1

30
C11H14N4O
C -1.499 -0.196 -1.511
C -3.039 -2.102 -2.016
N 1.410 1.862 0.621
C 1.640 0.930 1.512
H 2.291 -0.854 3.437
H -5.092 -2.327 -2.517
C 3.427 2.165 2.485
N -2.489 -0.875 -2.251
H 3.863 2.329 3.467
O -2.716 -2.830 -1.095
H 3.717 -0.685 2.388
C -4.126 -2.493 -2.990
H 0.033 2.860 -1.657
H 2.886 3.051 2.170
H -1.128 -1.752 -0.069
H 0.872 -1.024 1.898
N 0.885 -0.206 1.320
C -0.211 1.867 -1.308
H -1.680 1.501 -2.816
C 0.425 1.326 -0.196
C -0.872 -0.760 -0.402
H 4.226 1.975 1.762
C 3.071 -0.170 3.109
C 0.079 0.034 0.222
C -1.168 1.098 -1.951
H 3.663 0.085 3.984
H -4.032 -3.553 -3.201
H -4.091 -1.930 -3.921
N 2.500 1.049 2.573
H -2.845 -0.374 -3.045
SMILES: CC(=O)Nc1ccc2nc(N(C)C)[nH]c2c1

28
C11H11N3O3
H 3.370 0.850 0.633
C -2.799 4.358 2.941
C 2.439 -0.750 -0.463
C 0.002 -0.827 -0.545
H 2.322 -2.803 -1.860
H -2.359 4.313 3.934
H -1.980 0.987 0.681
C 1.240 -1.356 -0.891
C 0.394 -3.278 -2.247
H -2.423 5.255 2.453
C 0.897 -4.436 -3.076
C 2.445 0.394 0.314
H 0.341 -5.325 -2.792
N -0.984 1.097 0.754
H 3.381 -1.197 -0.757
H -0.911 -1.291 -0.875
C 1.215 0.942 0.673
O -1.026 3.092 2.103
N 0.927 2.069 1.433
H 0.682 -4.228 -4.122
C -0.368 2.100 1.441
H 1.963 -4.623 -2.962
C 0.036 0.321 0.239
N 1.376 -2.515 -1.681
O -3.123 2.362 1.637
H -3.880 4.388 3.004
C -2.385 3.157 2.154
O -0.796 -3.056 -2.122
SMILES: CC(=O)Nc1ccc2nc(OC(C)=O)[nH]c2c1